## Computed conformers of C=CCOC(=O)/C=C\CC#N (isolated molecules, atoms numbered as in the SMILES, hydrogens last, from a machine-learned potential, ±0.1 kcal/mol)

| conformer | shape | relative energy (kcal/mol) |
| --- | --- | --- |
| 1 | C1-C2-C3-O4 -118°; C2-C3-O4-C5 -80°; C3-O4-C5-O6 0°; O4-C5-C7-C8 176°; C7-C8-C9-C10 -169° | 0.00 |
| 2 | C1-C2-C3-O4 -124°; C2-C3-O4-C5 -179°; C3-O4-C5-O6 0°; O4-C5-C7-C8 172°; C7-C8-C9-C10 -155° | 0.16 |
| 3 | C1-C2-C3-O4 123°; C2-C3-O4-C5 177°; C3-O4-C5-O6 0°; O4-C5-C7-C8 173°; C7-C8-C9-C10 -150° | 0.16 |
| 4 | C1-C2-C3-O4 -1°; C2-C3-O4-C5 178°; C3-O4-C5-O6 0°; O4-C5-C7-C8 172°; C7-C8-C9-C10 -153° | 0.27 |
| 5 | C1-C2-C3-O4 -1°; C2-C3-O4-C5 179°; C3-O4-C5-O6 0°; O4-C5-C7-C8 172°; C7-C8-C9-C10 -146° | 0.29 |